# Calculated geometry and vibrations of OB(O)c1ccno1, C3H4BNO3 (gas phase, Å, at the energy minimum)

12
OB(O)c1ccno1
O 0.14 2.23 -0.83
B -0.07 1.44 0.25
O -0.33 1.99 1.47
C -0.00 -0.11 0.05
C 0.21 -0.92 -1.01
C 0.13 -2.23 -0.47
N -0.11 -2.21 0.82
O -0.19 -0.87 1.16
H 0.08 3.16 -0.61
H -0.45 1.33 2.15
H 0.38 -0.63 -2.03
H 0.23 -3.18 -0.96

Frequencies (harmonic, cm-1): 72, 137, 161, 338, 430, 522, 575, 588, 622, 641, 722, 832, 915, 922, 940, 975, 1024, 1042, 1044, 1155, 1222, 1337, 1365, 1464, 1506, 1626, 3257, 3287, 3862, 3862
Zero-point energy: 218.0 kJ/mol
Entropy at 298.15 K (vibrations below 60 cm^-1 counted as 60): 349.0 J/(mol K)
Rotational constants (GHz): 5.045, 1.492, 1.151